Computed enthalpies of homolysis (isolated molecules, 298.15 K, ±2 kJ/mol)

**NCC(N)CS**

bond  radicals formed                        enthalpy of homolysis (kJ/mol)
C-N   amino radical ([NH2]) + [CH2]C(N)CS    363
C-C   [CH2]N + N[CH]CS                       315
C-N   NC[CH]CS + amino radical ([NH2])       362
C-C   N[CH]CN + [CH2]S                       321
C-S   [CH2]C(N)CN + sulfanyl radical ([SH])  317
N-H   [NH]CC(N)CS + hydrogen atom ([H])      417
C-H   N[CH]C(N)CS + hydrogen atom ([H])      384
C-H   NC[C](N)CS + hydrogen atom ([H])       370
N-H   [NH]C(CN)CS + hydrogen atom ([H])      421
C-H   NCC(N)[CH]S + hydrogen atom ([H])      393
S-H   NCC(N)C[S] + hydrogen atom ([H])       363

**COCC(O)COP(=O)(O)O**

bond  radicals formed                                enthalpy of homolysis (kJ/mol)
C-O   methyl radical ([CH3]) + [O]CC(O)COP(=O)(O)O   355
C-O   methoxy radical (C[O]) + [CH2]C(O)COP(=O)(O)O  364
C-C   [CH2]OC + O=P(O)(O)OC[CH]O                     344
C-O   COC[CH]COP(=O)(O)O + hydroxyl radical ([OH])   406
C-C   COC[CH]O + [CH2]OP(=O)(O)O                     381
C-O   [CH2]C(O)COC + [O]P(=O)(O)O                    407
O-P   COCC(O)C[O] + O=[P](O)O                        486
O-P   COCC(O)CO[P](=O)O + hydroxyl radical ([OH])    527
C-H   [CH2]OCC(O)COP(=O)(O)O + hydrogen atom ([H])   407
C-H   CO[CH]C(O)COP(=O)(O)O + hydrogen atom ([H])    403
C-H   COC[C](O)COP(=O)(O)O + hydrogen atom ([H])     401
O-H   COCC([O])COP(=O)(O)O + hydrogen atom ([H])     454
C-H   COCC(O)[CH]OP(=O)(O)O + hydrogen atom ([H])    417
O-H   COCC(O)COP([O])(=O)O + hydrogen atom ([H])     493

**CS(=O)(=O)c1ccc(Cc2ccccc2)cc1**

bond  radicals formed                                          enthalpy of homolysis (kJ/mol)
C-S   methyl radical ([CH3]) + O=[S](=O)c1ccc(Cc2ccccc2)cc1    300
C-S   C[S](=O)=O + [c]1ccc(Cc2ccccc2)cc1                       350
C-C   CS(=O)(=O)c1cc[c]cc1 + benzyl radical ([CH2]c1ccccc1)    382
C-C   [CH2]c1ccc(S(C)(=O)=O)cc1 + phenyl radical ([c]1ccccc1)  379
C-H   [CH2]S(=O)(=O)c1ccc(Cc2ccccc2)cc1 + hydrogen atom ([H])  436
C-H   CS(=O)(=O)c1[c]cc(Cc2ccccc2)cc1 + hydrogen atom ([H])    478
C-H   CS(=O)(=O)c1c[c]c(Cc2ccccc2)cc1 + hydrogen atom ([H])    473
C-H   CS(=O)(=O)c1ccc([CH]c2ccccc2)cc1 + hydrogen atom ([H])   347
C-H   CS(=O)(=O)c1ccc(Cc2[c]cccc2)cc1 + hydrogen atom ([H])    471
C-H   CS(=O)(=O)c1ccc(Cc2c[c]ccc2)cc1 + hydrogen atom ([H])    471
C-H   CS(=O)(=O)c1ccc(Cc2cc[c]cc2)cc1 + hydrogen atom ([H])    473

**C=CCOC(C=C)CCl**

bond  radicals formed                           enthalpy of homolysis (kJ/mol)
C-C   vinyl radical ([CH]=C) + [CH2]OC(C=C)CCl  409
C-O   allyl radical ([CH2]C=C) + C=CC([O])CCl   306
C-O   C=CC[O] + C=C[CH]CCl                      305
C-C   C=CCO[CH]CCl + vinyl radical ([CH]=C)     393
C-C   C=C[CH]OCC=C + [CH2]Cl                    295
C-Cl  [CH2]C(C=C)OCC=C + chlorine atom ([Cl])   357
C-H   [CH]=CCOC(C=C)CCl + hydrogen atom ([H])   467
C-H   C=[C]COC(C=C)CCl + hydrogen atom ([H])    457
C-H   C=C[CH]OC(C=C)CCl + hydrogen atom ([H])   339
C-H   C=CCO[C](C=C)CCl + hydrogen atom ([H])    347
C-H   C=[C]C(CCl)OCC=C + hydrogen atom ([H])    459
C-H   [CH]=CC(CCl)OCC=C + hydrogen atom ([H])   466
C-H   C=CCOC([CH]Cl)C=C + hydrogen atom ([H])   413

**CC(=O)NC1CCN(NC(C)=O)CC1**

bond  radicals formed                                     enthalpy of homolysis (kJ/mol)
C-C   methyl radical ([CH3]) + CC(=O)NN1CCC(N[C]=O)CC1    370
C-N   acetyl radical (C[C]=O) + CC(=O)NN1CCC([NH])CC1     404
C-N   CC([NH])=O + CC(=O)NN1CC[CH]CC1                     401
N-N   CC(=O)NC1CC[N]CC1 + CC([NH])=O                      302
C-N   CC(=O)NC1CCN([NH])CC1 + acetyl radical (C[C]=O)     316
C-C   CC(=O)NC1CCN(N[C]=O)CC1 + methyl radical ([CH3])    365
C-H   [CH2]C(=O)NC1CCN(NC(C)=O)CC1 + hydrogen atom ([H])  412
N-H   CC(=O)[N]C1CCN(NC(C)=O)CC1 + hydrogen atom ([H])    450
C-H   CC(=O)N[C]1CCN(NC(C)=O)CC1 + hydrogen atom ([H])    396
C-H   CC(=O)NC1[CH]CN(NC(C)=O)CC1 + hydrogen atom ([H])   420
C-H   CC(=O)NC1C[CH]N(NC(C)=O)CC1 + hydrogen atom ([H])   383
N-H   CC(=O)[N]N1CCC(NC(C)=O)CC1 + hydrogen atom ([H])    350
C-H   [CH2]C(=O)NN1CCC(NC(C)=O)CC1 + hydrogen atom ([H])  413

**CC(C)(C)c1cccc(NCF)c1**

bond  radicals formed                                  enthalpy of homolysis (kJ/mol)
C-C   methyl radical ([CH3]) + C[C](C)c1cccc(NCF)c1    318
C-C   tert-butyl radical (C[C](C)C) + FCNc1c[c]ccc1    411
C-N   CC(C)(C)c1c[c]ccc1 + [NH]CF                      426
C-N   CC(C)(C)c1cccc([NH])c1 + [CH2]F                  336
C-F   [CH2]Nc1cccc(C(C)(C)C)c1 + fluorine atom ([F])   458
C-H   [CH2]C(C)(C)c1cccc(NCF)c1 + hydrogen atom ([H])  427
C-H   CC(C)(C)c1[c]ccc(NCF)c1 + hydrogen atom ([H])    470
C-H   CC(C)(C)c1c[c]cc(NCF)c1 + hydrogen atom ([H])    470
C-H   CC(C)(C)c1cc[c]c(NCF)c1 + hydrogen atom ([H])    474
N-H   CC(C)(C)c1cccc([N]CF)c1 + hydrogen atom ([H])    383
C-H   CC(C)(C)c1cccc(N[CH]F)c1 + hydrogen atom ([H])   413
C-H   CC(C)(C)c1[c]c(NCF)ccc1 + hydrogen atom ([H])    467

**O=[N+]([O-])c1csnn1**

bond  radicals formed                              enthalpy of homolysis (kJ/mol)
C-H   O=[N+]([O-])c1[c]snn1 + hydrogen atom ([H])  504
C-N   O=[N+][O-] + [c]1csnn1                       290

**Cc1cccnc1CC#N**

bond  radicals formed                          enthalpy of homolysis (kJ/mol)
C-C   methyl radical ([CH3]) + N#CCc1[c]cccn1  436
C-C   Cc1[c]nccc1 + [CH2]C#N                   382
C-C   [CH2]c1ncccc1C + [C]#N                   455
C-H   [CH2]c1cccnc1CC#N + hydrogen atom ([H])  379
C-H   Cc1[c]ccnc1CC#N + hydrogen atom ([H])    470
C-H   Cc1c[c]cnc1CC#N + hydrogen atom ([H])    475
C-H   Cc1cc[c]nc1CC#N + hydrogen atom ([H])    453
C-H   Cc1cccnc1[CH]C#N + hydrogen atom ([H])   357